## Electron affinities of radicals (calculated, isolated molecules, 298.15 K, machine-learned potential, ±3 kJ/mol)

radical,anion,electron affinity (kJ/mol)
O=C([N]CC(F)(F)F)c1cccc(C(F)(F)F)c1,O=C([N-]CC(F)(F)F)c1cccc(C(F)(F)F)c1,362
O=C([N]CC(F)(F)F)c1cccc(C2CC2)c1,O=C([N-]CC(F)(F)F)c1cccc(C2CC2)c1,332
O=C([N]CC(F)(F)F)c1cccc(CO)c1,O=C([N-]CC(F)(F)F)c1cccc(CO)c1,345
[O]Cc1cccc(C(=O)NCC(F)(F)F)c1,O=C(NCC(F)(F)F)c1cccc(C[O-])c1,251
O=C([N]CC(F)(F)F)c1cccc(S)c1,O=C([N-]CC(F)(F)F)c1cccc(S)c1,348
O=C(NCC(F)(F)F)c1cccc([S])c1,O=C(NCC(F)(F)F)c1cccc([S-])c1,270
O=C([N]CC1CC1)c1cccc(Br)c1,O=C([N-]CC1CC1)c1cccc(Br)c1,308
O=C([N]CC1CC1)c1cccc(C(F)(F)F)c1,O=C([N-]CC1CC1)c1cccc(C(F)(F)F)c1,315